# Bond lengths and angles, calculated (gas phase, atoms numbered as in the SMILES, hydrogens last)

## CO[C@@H]1CSC[C@@H]1C[C@@H](/C=N\O)C[C@H]1CCCNC1

{"bond": "C1-O2", "length_angstrom": 1.411}
{"bond": "O2-C3", "length_angstrom": 1.409}
{"bond": "C3-C4", "length_angstrom": 1.531}
{"bond": "C4-S5", "length_angstrom": 1.817}
{"bond": "S5-C6", "length_angstrom": 1.831}
{"bond": "C6-C7", "length_angstrom": 1.524}
{"bond": "C7-C8", "length_angstrom": 1.527}
{"bond": "C8-C9", "length_angstrom": 1.533}
{"bond": "C9-C10", "length_angstrom": 1.497}
{"bond": "C10=N11", "length_angstrom": 1.275}
{"bond": "N11-O12", "length_angstrom": 1.411}
{"bond": "C9-C13", "length_angstrom": 1.531}
{"bond": "C13-C14", "length_angstrom": 1.525}
{"bond": "C14-C15", "length_angstrom": 1.527}
{"bond": "C15-C16", "length_angstrom": 1.524}
{"bond": "C16-C17", "length_angstrom": 1.525}
{"bond": "C17-N18", "length_angstrom": 1.458}
{"bond": "N18-C19", "length_angstrom": 1.459}
{"bond": "C7-C3", "length_angstrom": 1.527}
{"bond": "C19-C14", "length_angstrom": 1.531}

{"angle": "C1-O2-C3", "value_degrees": 112.8}
{"angle": "O2-C3-C4", "value_degrees": 113.5}
{"angle": "O2-C3-C7", "value_degrees": 109.9}
{"angle": "C4-C3-C7", "value_degrees": 107.0}
{"angle": "C3-C4-S5", "value_degrees": 105.5}
{"angle": "C4-S5-C6", "value_degrees": 94.1}
{"angle": "S5-C6-C7", "value_degrees": 106.3}
{"angle": "C6-C7-C8", "value_degrees": 113.0}
{"angle": "C6-C7-C3", "value_degrees": 104.1}
{"angle": "C8-C7-C3", "value_degrees": 111.8}
{"angle": "C7-C8-C9", "value_degrees": 113.6}
{"angle": "C8-C9-C10", "value_degrees": 109.8}
{"angle": "C8-C9-C13", "value_degrees": 110.4}
{"angle": "C10-C9-C13", "value_degrees": 109.6}

## C=C[C@@H](OC=N)S(C)(=O)=O

{"bond": "C1=C2", "length_angstrom": 1.330}
{"bond": "C2-C3", "length_angstrom": 1.492}
{"bond": "C3-O4", "length_angstrom": 1.413}
{"bond": "O4-C5", "length_angstrom": 1.356}
{"bond": "C5=N6", "length_angstrom": 1.258}
{"bond": "C3-S7", "length_angstrom": 1.810}
{"bond": "S7-C8", "length_angstrom": 1.764}
{"bond": "S7=O9", "length_angstrom": 1.431}
{"bond": "S7=O10", "length_angstrom": 1.434}

{"angle": "C1-C2-C3", "value_degrees": 123.9}
{"angle": "C2-C3-O4", "value_degrees": 112.0}
{"angle": "C2-C3-S7", "value_degrees": 111.4}
{"angle": "O4-C3-S7", "value_degrees": 107.2}
{"angle": "C3-O4-C5", "value_degrees": 116.7}
{"angle": "O4-C5-N6", "value_degrees": 123.3}
{"angle": "C3-S7-C8", "value_degrees": 103.8}
{"angle": "C3-S7-O9", "value_degrees": 107.7}
{"angle": "C3-S7-O10", "value_degrees": 106.3}
{"angle": "C8-S7-O9", "value_degrees": 108.1}
{"angle": "C8-S7-O10", "value_degrees": 109.0}
{"angle": "O9-S7-O10", "value_degrees": 120.7}

## O=C(O)[C@@H](Cc1ccccc1)N[C@@H]1SCCC[C@H]1C(=O)O

{"bond": "O1=C2", "length_angstrom": 1.200}
{"bond": "C2-O3", "length_angstrom": 1.337}
{"bond": "C2-C4", "length_angstrom": 1.529}
{"bond": "C4-C5", "length_angstrom": 1.537}
{"bond": "C5-C6", "length_angstrom": 1.507}
{"bond": "C6:C7", "length_angstrom": 1.397}
{"bond": "C7:C8", "length_angstrom": 1.389}
{"bond": "C8:C9", "length_angstrom": 1.393}
{"bond": "C9:C10", "length_angstrom": 1.391}
{"bond": "C10:C11", "length_angstrom": 1.393}
{"bond": "C4-N12", "length_angstrom": 1.458}
{"bond": "N12-C13", "length_angstrom": 1.457}
{"bond": "C13-S14", "length_angstrom": 1.819}
{"bond": "S14-C15", "length_angstrom": 1.804}
{"bond": "C15-C16", "length_angstrom": 1.518}
{"bond": "C16-C17", "length_angstrom": 1.522}
{"bond": "C17-C18", "length_angstrom": 1.530}
{"bond": "C18-C19", "length_angstrom": 1.516}
{"bond": "C19=O20", "length_angstrom": 1.203}
{"bond": "C19-O21", "length_angstrom": 1.349}
{"bond": "C11:C6", "length_angstrom": 1.394}
{"bond": "C18-C13", "length_angstrom": 1.537}

{"angle": "O1-C2-O3", "value_degrees": 123.0}
{"angle": "O1-C2-C4", "value_degrees": 122.5}
{"angle": "O3-C2-C4", "value_degrees": 114.4}
{"angle": "C2-C4-C5", "value_degrees": 106.2}
{"angle": "C2-C4-N12", "value_degrees": 111.8}
{"angle": "C5-C4-N12", "value_degrees": 110.8}
{"angle": "C4-C5-C6", "value_degrees": 113.2}
{"angle": "C5-C6-C7", "value_degrees": 121.1}
{"angle": "C5-C6-C11", "value_degrees": 120.2}
{"angle": "C7-C6-C11", "value_degrees": 118.6}
{"angle": "C6-C7-C8", "value_degrees": 120.8}
{"angle": "C7-C8-C9", "value_degrees": 120.1}
{"angle": "C8-C9-C10", "value_degrees": 119.6}
{"angle": "C9-C10-C11", "value_degrees": 120.0}

## CC(C)COCC(C)(C)C

{"bond": "C1-C2", "length_angstrom": 1.523}
{"bond": "C2-C3", "length_angstrom": 1.522}
{"bond": "C2-C4", "length_angstrom": 1.516}
{"bond": "C4-O5", "length_angstrom": 1.410}
{"bond": "O5-C6", "length_angstrom": 1.410}
{"bond": "C6-C7", "length_angstrom": 1.522}
{"bond": "C7-C8", "length_angstrom": 1.526}
{"bond": "C7-C9", "length_angstrom": 1.526}
{"bond": "C7-C10", "length_angstrom": 1.526}

{"angle": "C1-C2-C3", "value_degrees": 111.2}
{"angle": "C1-C2-C4", "value_degrees": 109.6}
{"angle": "C3-C2-C4", "value_degrees": 110.9}
{"angle": "C2-C4-O5", "value_degrees": 109.4}
{"angle": "C4-O5-C6", "value_degrees": 112.1}
{"angle": "O5-C6-C7", "value_degrees": 110.1}
{"angle": "C6-C7-C8", "value_degrees": 107.7}
{"angle": "C6-C7-C9", "value_degrees": 109.6}
{"angle": "C6-C7-C10", "value_degrees": 109.9}
{"angle": "C8-C7-C9", "value_degrees": 109.8}
{"angle": "C8-C7-C10", "value_degrees": 109.7}
{"angle": "C9-C7-C10", "value_degrees": 110.0}

## O=C(O)c1cccc(/C=C/CBr)c1

{"bond": "O1=C2", "length_angstrom": 1.205}
{"bond": "C2-O3", "length_angstrom": 1.349}
{"bond": "C2-C4", "length_angstrom": 1.483}
{"bond": "C4:C5", "length_angstrom": 1.392}
{"bond": "C5:C6", "length_angstrom": 1.392}
{"bond": "C6:C7", "length_angstrom": 1.387}
{"bond": "C7:C8", "length_angstrom": 1.401}
{"bond": "C8-C9", "length_angstrom": 1.467}
{"bond": "C9=C10", "length_angstrom": 1.338}
{"bond": "C10-C11", "length_angstrom": 1.480}
{"bond": "C11-Br12", "length_angstrom": 1.963}
{"bond": "C8:C13", "length_angstrom": 1.393}
{"bond": "C13:C4", "length_angstrom": 1.393}

{"angle": "O1-C2-O3", "value_degrees": 122.3}
{"angle": "O1-C2-C4", "value_degrees": 124.8}
{"angle": "O3-C2-C4", "value_degrees": 112.9}
{"angle": "C2-C4-C5", "value_degrees": 121.9}
{"angle": "C2-C4-C13", "value_degrees": 117.8}
{"angle": "C5-C4-C13", "value_degrees": 120.3}
{"angle": "C4-C5-C6", "value_degrees": 119.2}
{"angle": "C5-C6-C7", "value_degrees": 120.4}
{"angle": "C6-C7-C8", "value_degrees": 120.9}
{"angle": "C7-C8-C9", "value_degrees": 122.7}
{"angle": "C7-C8-C13", "value_degrees": 118.3}
{"angle": "C9-C8-C13", "value_degrees": 119.0}
{"angle": "C8-C9-C10", "value_degrees": 126.1}
{"angle": "C9-C10-C11", "value_degrees": 122.4}